Computed geometry (gas phase, Å, at the energy minimum)

**CC(=O)[C@@H]1[C@@H](Br)[C@@H]1CO, C6H9BrO2**

18
CC(=O)[C@@H]1[C@@H](Br)[C@@H]1CO C6H9BrO2
H -2.02 2.23 -0.70
H -2.40 0.52 -0.82
H 1.34 -2.48 0.52
H 2.13 0.72 0.27
O 0.55 0.80 -1.68
H -1.84 1.40 -2.27
Br 1.93 1.43 2.68
H -0.73 1.21 1.30
C -0.04 0.75 0.61
C -1.74 1.30 -1.19
C -0.32 0.95 -0.84
C 1.39 0.62 1.05
H -0.43 -2.83 -0.98
C 0.75 -1.68 0.06
H 1.28 -1.30 -0.81
O -0.54 -2.16 -0.30
C 0.53 -0.59 1.07
H 0.17 -0.91 2.03

Rotational constants (GHz): 1.813, 0.597, 0.502

**CC(=O)[C@@H]1[C@@H](C#Cn2nnc(C)n2)CO[C@@H](Br)[C@@]1(N)S(C)(=O)=O, C12H16BrN5O4S**

39
CC(=O)[C@@H]1[C@@H](C#Cn2nnc(C)n2)CO[C@@H](Br)[C@@]1(N)S(C)(=O)=O C12H16BrN5O4S
H -1.41 -2.64 3.20
C -1.16 -4.39 -0.53
C 1.33 2.18 0.06
H 1.08 -3.07 0.68
S -2.00 -3.12 0.37
H -0.34 0.68 -1.86
C -0.31 -0.90 0.43
H -0.42 -3.94 -1.20
N 0.42 -3.10 1.45
H 1.07 0.51 3.28
O 1.07 -2.02 -1.16
H -1.45 -0.65 -2.17
O -2.78 -3.77 1.38
C 0.27 0.12 2.66
H -0.12 5.76 -3.06
C -0.40 -0.38 -2.09
H -0.70 -5.08 0.16
H -1.21 -0.28 0.36
H 1.66 -0.75 1.27
H 0.12 -0.60 -3.03
H 0.91 7.00 -2.33
H -1.95 -4.86 -1.10
C -1.16 -1.76 2.62
C 0.76 -0.14 1.23
O -2.61 -2.24 -0.58
N 1.57 3.36 -0.57
C 1.09 1.13 0.59
Br -2.82 -0.71 2.56
C 0.89 6.00 -2.76
C 0.20 -1.18 -0.98
H 1.53 6.01 -3.64
O -0.16 -1.08 3.30
C -0.66 -2.17 1.23
C 1.38 5.01 -1.78
H -0.56 0.84 2.64
N 2.56 5.13 -1.11
H 0.91 -2.88 2.31
N 2.67 4.09 -0.34
N 0.74 3.90 -1.46

Rotational constants (GHz): 0.359, 0.107, 0.098

**CC(=O)[C@@H]1[C@H](C#Cn2nnc(C)n2)CO[C@@H](Br)[C@@]1(N)S(C)(=O)=O, C12H16BrN5O4S**

39
CC(=O)[C@@H]1[C@H](C#Cn2nnc(C)n2)CO[C@@H](Br)[C@@]1(N)S(C)(=O)=O C12H16BrN5O4S
H -2.92 4.80 -4.14
N 0.40 4.23 -2.02
C 0.60 2.00 -1.25
H 2.76 0.05 3.24
C 2.19 -1.08 -1.31
C -1.66 4.12 -2.56
H 2.54 -0.60 -2.22
H -1.32 -0.08 0.71
C 1.27 -0.78 1.00
O 0.99 -1.75 -1.68
H 2.00 -1.50 1.37
N -0.11 3.02 -1.78
H -3.71 3.76 -2.94
H -2.43 -3.13 0.71
C -1.72 -3.66 1.34
H -0.90 -0.40 -0.84
S -0.59 -2.48 2.00
O -1.33 -1.51 2.74
H 1.40 0.79 4.12
C 0.96 0.22 2.12
H 2.90 0.32 0.13
Br 1.58 -4.02 -0.19
N -1.40 2.91 -2.11
H -1.17 -4.43 0.80
H -2.22 -4.09 2.21
C 0.42 -2.49 -0.66
O 0.50 -3.16 2.64
C 1.18 1.07 -0.74
H 1.45 -0.97 3.81
H 2.93 -1.81 -0.98
C 1.69 0.02 3.41
C 1.93 -0.06 -0.21
H -3.31 5.45 -2.55
C 0.04 -1.58 0.52
O 0.18 1.13 1.93
H -0.47 -2.95 -1.07
N -0.57 4.93 -2.51
N -1.11 -0.83 0.06
C -2.98 4.56 -3.08

Rotational constants (GHz): 0.361, 0.112, 0.104